**Effects of one substituent (calculated, gas phase, 298.15 K, ±0.6 kcal/mol)**

**Bond dissociation enthalpy**

substituent: molecule; product; bond dissociation enthalpy (kcal/mol)
nitrosooxy: CC(=O)OCc1cccc(ON=O)c1; CC(=O)O[CH]c1cccc(ON=O)c1 + [H]; 86.0
carboxymethyl: CC(=O)OCc1cccc(CC(=O)O)c1; CC(=O)O[CH]c1cccc(CC(=O)O)c1 + [H]; 86.1
cyano: CC(=O)OCc1cccc(C#N)c1; CC(=O)O[CH]c1cccc(C#N)c1 + [H]; 86.2
H: CC(=O)OCc1ccccc1; CC(=O)O[CH]c1ccccc1 + [H]; 86.2
phosphono: CC(=O)OCc1cccc(P(=O)(O)O)c1; CC(=O)O[CH]c1cccc(P(=O)(O)O)c1 + [H]; 86.3
peroxycarboxy: CC(=O)OCc1cccc(C(=O)OO)c1; CC(=O)O[CH]c1cccc(C(=O)OO)c1 + [H]; 86.4
phenoxy: CC(=O)OCc1cccc(Oc2ccccc2)c1; CC(=O)O[CH]c1cccc(Oc2ccccc2)c1 + [H]; 86.5
sulfooxy: CC(=O)OCc1cccc(OS(=O)(=O)O)c1; CC(=O)O[CH]c1cccc(OS(=O)(=O)O)c1 + [H]; 86.5
methylperoxy: COOc1cccc(COC(C)=O)c1; COOc1cccc([CH]OC(C)=O)c1 + [H]; 87.1

fluoro: NC(=O)c1cccc(C(=O)OCF)c1; NC(=O)c1cccc([C]=O)c1 + [O]CF; 95.2
chloro: NC(=O)c1cccc(C(=O)OCCl)c1; NC(=O)c1cccc([C]=O)c1 + [O]CCl; 97.0
bromo: NC(=O)c1cccc(C(=O)OCBr)c1; NC(=O)c1cccc([C]=O)c1 + [O]CBr; 97.1
methoxy: COCOC(=O)c1cccc(C(N)=O)c1; COC[O] + NC(=O)c1cccc([C]=O)c1; 97.5
acetoxy: CC(=O)OCOC(=O)c1cccc(C(N)=O)c1; CC(=O)OC[O] + NC(=O)c1cccc([C]=O)c1; 97.6
methylthio: CSCOC(=O)c1cccc(C(N)=O)c1; CSC[O] + NC(=O)c1cccc([C]=O)c1; 97.6
carbamoyl: NC(=O)COC(=O)c1cccc(C(N)=O)c1; NC(=O)C[O] + NC(=O)c1cccc([C]=O)c1; 98.6
nitro: NC(=O)c1cccc(C(=O)OC[N+](=O)[O-])c1; NC(=O)c1cccc([C]=O)c1 + [O]C[N+](=O)[O-]; 99.5
hydroxy: NC(=O)c1cccc(C(=O)OCO)c1; NC(=O)c1cccc([C]=O)c1 + [O]CO; 99.9
acetyl: CC(=O)COC(=O)c1cccc(C(N)=O)c1; CC(=O)C[O] + NC(=O)c1cccc([C]=O)c1; 99.9
mercapto: NC(=O)c1cccc(C(=O)OCS)c1; NC(=O)c1cccc([C]=O)c1 + [O]CS; 100.2
trifluoromethyl: NC(=O)c1cccc(C(=O)OCC(F)(F)F)c1; NC(=O)c1cccc([C]=O)c1 + [O]CC(F)(F)F; 100.6
formyl: NC(=O)c1cccc(C(=O)OCC=O)c1; NC(=O)c1cccc([C]=O)c1 + [O]CC=O; 100.6
tert-butyl: CC(C)(C)COC(=O)c1cccc(C(N)=O)c1; CC(C)(C)C[O] + NC(=O)c1cccc([C]=O)c1; 100.7
methylsulfonyl: CS(=O)(=O)COC(=O)c1cccc(C(N)=O)c1; CS(=O)(=O)C[O] + NC(=O)c1cccc([C]=O)c1; 100.7
hydroxymethyl: NC(=O)c1cccc(C(=O)OCCO)c1; NC(=O)c1cccc([C]=O)c1 + [O]CCO; 100.7
aminomethyl: NCCOC(=O)c1cccc(C(N)=O)c1; NCC[O] + NC(=O)c1cccc([C]=O)c1; 100.8
cyano: N#CCOC(=O)c1cccc(C(N)=O)c1; N#CC[O] + NC(=O)c1cccc([C]=O)c1; 100.8
cyclopropyl: NC(=O)c1cccc(C(=O)OCC2CC2)c1; NC(=O)c1cccc([C]=O)c1 + [O]CC1CC1; 100.8
ethynyl: C#CCOC(=O)c1cccc(C(N)=O)c1; C#CC[O] + NC(=O)c1cccc([C]=O)c1; 100.9
isopropyl: CC(C)COC(=O)c1cccc(C(N)=O)c1; CC(C)C[O] + NC(=O)c1cccc([C]=O)c1; 101.0
vinyl: C=CCOC(=O)c1cccc(C(N)=O)c1; C=CC[O] + NC(=O)c1cccc([C]=O)c1; 101.0
dimethylamino: CN(C)COC(=O)c1cccc(C(N)=O)c1; CN(C)C[O] + NC(=O)c1cccc([C]=O)c1; 101.0
H: COC(=O)c1cccc(C(N)=O)c1; C[O] + NC(=O)c1cccc([C]=O)c1; 101.1
ethyl: CCCOC(=O)c1cccc(C(N)=O)c1; CCC[O] + NC(=O)c1cccc([C]=O)c1; 101.1
methyl: CCOC(=O)c1cccc(C(N)=O)c1; CC[O] + NC(=O)c1cccc([C]=O)c1; 101.2
amino: NCOC(=O)c1cccc(C(N)=O)c1; NC[O] + NC(=O)c1cccc([C]=O)c1; 101.4
carboxy: NC(=O)c1cccc(C(=O)OCC(=O)O)c1; NC(=O)c1cccc([C]=O)c1 + [O]CC(=O)O; 101.7
acetamido: CC(=O)NCOC(=O)c1cccc(C(N)=O)c1; CC(=O)NC[O] + NC(=O)c1cccc([C]=O)c1; 101.9
methoxycarbonyl: COC(=O)COC(=O)c1cccc(C(N)=O)c1; COC(=O)C[O] + NC(=O)c1cccc([C]=O)c1; 102.5

**Hydrolysis of the C(=O)-N bond with O**

substituent: molecule; product; reaction enthalpy (kcal/mol)
dimethylamino: CN(C)COC(=O)NCCN; CN(C)COC(=O)O + NCCN; 8.2
amino: NCCNC(=O)OCN; NCCN + NCOC(=O)O; 8.9
bromo: NCCNC(=O)OCBr; NCCN + O=C(O)OCBr; 8.9
methoxy: COCOC(=O)NCCN; COCOC(=O)O + NCCN; 8.9
aminomethyl: NCCNC(=O)OCCN; NCCN + NCCOC(=O)O; 9.0
tert-butyl: CC(C)(C)COC(=O)NCCN; CC(C)(C)COC(=O)O + NCCN; 9.1
chloro: NCCNC(=O)OCCl; NCCN + O=C(O)OCCl; 9.1
methyl: CCOC(=O)NCCN; CCOC(=O)O + NCCN; 9.1
ethyl: CCCOC(=O)NCCN; CCCOC(=O)O + NCCN; 9.1
isopropyl: CC(C)COC(=O)NCCN; CC(C)COC(=O)O + NCCN; 9.2
cyclopropyl: NCCNC(=O)OCC1CC1; NCCN + O=C(O)OCC1CC1; 9.2
H: COC(=O)NCCN; COC(=O)O + NCCN; 9.3
vinyl: C=CCOC(=O)NCCN; C=CCOC(=O)O + NCCN; 9.3
benzyl: NCCNC(=O)OCCc1ccccc1; NCCN + O=C(O)OCCc1ccccc1; 9.4
ethynyl: C#CCOC(=O)NCCN; C#CCOC(=O)O + NCCN; 9.4
phenyl: NCCNC(=O)OCc1ccccc1; NCCN + O=C(O)OCc1ccccc1; 9.6
hydroxymethyl: NCCNC(=O)OCCO; NCCN + O=C(O)OCCO; 9.8
formyl: NCCNC(=O)OCC=O; NCCN + O=CCOC(=O)O; 9.8
methylthio: CSCOC(=O)NCCN; CSCOC(=O)O + NCCN; 9.9
mercapto: NCCNC(=O)OCS; NCCN + O=C(O)OCS; 10.4
acetyl: CC(=O)COC(=O)NCCN; CC(=O)COC(=O)O + NCCN; 10.5
hydroxy: NCCNC(=O)OCO; NCCN + O=C(O)OCO; 10.5
acetoxy: CC(=O)OCOC(=O)NCCN; CC(=O)OCOC(=O)O + NCCN; 10.7
methoxycarbonyl: COC(=O)COC(=O)NCCN; COC(=O)COC(=O)O + NCCN; 10.9
carboxy: NCCNC(=O)OCC(=O)O; NCCN + O=C(O)COC(=O)O; 10.9
fluoro: NCCNC(=O)OCF; NCCN + O=C(O)OCF; 11.1
trifluoromethyl: NCCNC(=O)OCC(F)(F)F; NCCN + O=C(O)OCC(F)(F)F; 11.3
methylsulfonyl: CS(=O)(=O)COC(=O)NCCN; CS(=O)(=O)COC(=O)O + NCCN; 11.5
cyano: N#CCOC(=O)NCCN; N#CCOC(=O)O + NCCN; 11.5
nitro: NCCNC(=O)OC[N+](=O)[O-]; NCCN + O=C(O)OC[N+](=O)[O-]; 12.4